# Computed proton affinities (isolated molecules, 298.15 K, from a machine-learned potential, ±2 kJ/mol)

## [N-]=[N+]=NC1CC(S)CO1

| ion formed | atom | proton affinity (kJ/mol) |
| --- | --- | --- |
| [N-]=[N+]=NC1CC(S)C[OH+]1 | O | 794 |

## Cc1cnncc1NO

| ion formed | atom | proton affinity (kJ/mol) |
| --- | --- | --- |
| Cc1c[nH+]ncc1NO | N | 971 |
| Cc1cn[nH+]cc1NO | N | 956 |
| Cc1cnncc1[NH2+]O | N | 804 |

## O=[N+]([O-])C1OCCCS1

| ion formed | atom | proton affinity (kJ/mol) |
| --- | --- | --- |
| O=[N+]([O-])C1OCCC[SH+]1 | S | 785 |
| O=[N+]([O-])C1[OH+]CCCS1 | O | 749 |

## CCOC1CCSC1

| ion formed | atom | proton affinity (kJ/mol) |
| --- | --- | --- |
| CCOC1CC[SH+]C1 | S | 869 |
| CC[OH+]C1CCSC1 | O | 851 |

## C=CCSC=CC

| ion formed | atom | proton affinity (kJ/mol) |
| --- | --- | --- |
| C=CC[SH+]C=CC | S | 851 |

## OCc1nc(F)co1

| ion formed | atom | proton affinity (kJ/mol) |
| --- | --- | --- |
| OCc1[nH+]c(F)co1 | N | 867 |